**Geometry and vibrations of C[S@@](=O)CC(=O)/C=C/CF, C6H9FO2S, calculated (gas phase, Å, at the energy minimum)**

Harmonic vibrations (cm^-1): 33, 57, 104, 137, 152, 169, 208, 235, 249, 285, 333, 406, 468, 501, 577, 662, 685, 719, 816, 877, 894, 955, 963, 993, 1001, 1047, 1094, 1133, 1154, 1230, 1277, 1280, 1306, 1340, 1343, 1424, 1445, 1448, 1476, 1498, 1696, 1718, 3047, 3050, 3072, 3091, 3140, 3158, 3164, 3176, 3204
Zero-point energy: 380 kJ/mol
Entropy at 298.15 K (vibrations below 60 cm^-1 counted as 60): 442.0 J/(mol K)
Rotational constants (GHz): 1.739, 0.667, 0.547

19
C[S@@](=O)CC(=O)/C=C/CF
C -0.975 -0.875 -1.190
H 0.290 2.590 2.113
H 0.273 -3.343 1.258
H 1.650 1.464 -0.871
C 0.695 1.022 -0.625
C 0.395 -0.242 -1.312
H -1.788 -0.150 -1.198
S -1.275 -1.858 0.323
O 1.247 -0.810 -1.973
H 1.091 -1.886 0.630
H -1.097 -1.574 -2.016
C 0.230 2.810 1.046
O -1.380 -0.929 1.474
H -0.537 3.571 0.894
C 0.335 -2.642 0.430
F 1.440 3.339 0.647
H -1.037 1.101 0.580
H 0.549 -3.162 -0.501
C -0.106 1.574 0.291